Calculated conformers (gas phase, atoms numbered as in the SMILES, hydrogens last, ±0.4 kJ/mol)

CO[C@H](CO)c1ccc(C(N)=O)cc1N[C@@H]1CCCOCC1:

conformer,shape,ΔE (kJ/mol)
1,C1-O2-C3-C4 -173°; O2-C3-C4-O5 57°; C3-C4-O5-H29 -52°; O2-C3-C6-C7 -140°; C8-C9-C10-N11 -16°; hydrogen bond N15-H···O2 2.11 Å,0.00
2,C1-O2-C3-C4 -169°; O2-C3-C4-O5 57°; C3-C4-O5-H29 -51°; O2-C3-C6-C7 -138°; C8-C9-C10-N11 160°; hydrogen bond N15-H···O2 1.99 Å,2.10
3,C1-O2-C3-C4 -169°; O2-C3-C4-O5 57°; C3-C4-O5-H29 -51°; O2-C3-C6-C7 -135°; C8-C9-C10-N11 -158°; hydrogen bond N15-H···O2 1.99 Å,4.22
4,C1-O2-C3-C4 -172°; O2-C3-C4-O5 59°; C3-C4-O5-H29 64°; O2-C3-C6-C7 -136°; C8-C9-C10-N11 -20°; hydrogen bond N15-H···O2 2.00 Å,14.13
5,C1-O2-C3-C4 -164°; O2-C3-C4-O5 61°; C3-C4-O5-H29 -53°; O2-C3-C6-C7 31°; C8-C9-C10-N11 -17°,25.51

CO[C@H](CO)c1ccccc1:

conformer,shape,ΔE (kJ/mol)
1,C1-O2-C3-C4 -167°; O2-C3-C4-O5 59°; C3-C4-O5-H18 -50°; O2-C3-C6-C7 41°,0.00
2,C1-O2-C3-C4 -169°; O2-C3-C4-O5 179°; C3-C4-O5-H18 62°; O2-C3-C6-C7 -143°,6.72
3,C1-O2-C3-C4 -167°; O2-C3-C4-O5 172°; C3-C4-O5-H18 170°; O2-C3-C6-C7 -146°,14.17
4,C1-O2-C3-C4 -165°; O2-C3-C4-O5 70°; C3-C4-O5-H18 -165°; O2-C3-C6-C7 -143°,15.14
5,C1-O2-C3-C4 -84°; O2-C3-C4-O5 177°; C3-C4-O5-H18 63°; O2-C3-C6-C7 -149°,15.23

CO[C@H](CO)c1ccncc1:

conformer,shape,ΔE (kJ/mol)
1,C1-O2-C3-C4 -167°; O2-C3-C4-O5 60°; C3-C4-O5-H18 -51°; O2-C3-C6-C7 38°,0.00
2,C1-O2-C3-C4 -169°; O2-C3-C4-O5 -57°; C3-C4-O5-H18 57°; O2-C3-C6-C7 -145°,6.28
3,C1-O2-C3-C4 -165°; O2-C3-C4-O5 173°; C3-C4-O5-H18 171°; O2-C3-C6-C7 -151°,12.10
4,C1-O2-C3-C4 -74°; O2-C3-C4-O5 -54°; C3-C4-O5-H18 40°; O2-C3-C6-C7 14°; hydrogen bond O5-H···O2 2.27 Å,13.24
5,C1-O2-C3-C4 -164°; O2-C3-C4-O5 71°; C3-C4-O5-H18 -163°; O2-C3-C6-C7 -148°,14.12

CO[C@H](CO)c1cnncn1:

conformer,shape,ΔE (kJ/mol)
1,C1-O2-C3-C4 -162°; O2-C3-C4-O5 60°; C3-C4-O5-H18 -54°; O2-C3-C6-C7 24°,0.00
2,C1-O2-C3-C4 -165°; O2-C3-C4-O5 -58°; C3-C4-O5-H18 59°; O2-C3-C6-C7 26°,1.20
3,C1-O2-C3-C4 -84°; O2-C3-C4-O5 165°; C3-C4-O5-H18 57°; O2-C3-C6-C7 -13°; hydrogen bond O5-H···N11 2.10 Å,3.92
4,C1-O2-C3-C4 -171°; O2-C3-C4-O5 61°; C3-C4-O5-H18 -54°; O2-C3-C6-C7 -133°,8.70
5,C1-O2-C3-C4 -59°; O2-C3-C4-O5 -57°; C3-C4-O5-H18 -70°; O2-C3-C6-C7 -48°; hydrogen bond O5-H···N11 2.27 Å,11.23

CO[C@H](CO/C(=C\S(=O)(=O)Nc1ncsn1)c1nnsn1)SC:

conformer,shape,ΔE (kJ/mol)
1,C1-O2-C3-C4 -163°; O2-C3-C4-O5 59°; C3-C4-O5-C6 -168°; C4-O5-C6-C7 94°; C6-C7-S8-O9 -68°; hydrogen bond N11-H···O2 1.86 Å,0.00
2,C1-O2-C3-C4 -162°; O2-C3-C4-O5 63°; C3-C4-O5-C6 -167°; C4-O5-C6-C7 122°; C6-C7-S8-O9 -169°; hydrogen bond N11-H···O2 1.86 Å,2.96
3,C1-O2-C3-C4 -164°; O2-C3-C4-O5 -58°; C3-C4-O5-C6 169°; C4-O5-C6-C7 -98°; C6-C7-S8-O9 -162°; hydrogen bond N11-H···O2 1.89 Å,4.20
4,C1-O2-C3-C4 -163°; O2-C3-C4-O5 -170°; C3-C4-O5-C6 -127°; C4-O5-C6-C7 126°; C6-C7-S8-O9 -58°,6.71
5,C1-O2-C3-C4 -168°; O2-C3-C4-O5 63°; C3-C4-O5-C6 -68°; C4-O5-C6-C7 147°; C6-C7-S8-O9 -175°,9.76

CO[C@H](COC(=O)c1cnnnc1)C(=O)c1nnc[nH]1:

conformer,shape,ΔE (kJ/mol)
1,C1-O2-C3-C4 -169°; O2-C3-C4-O5 -175°; C3-C4-O5-C6 -80°; C4-O5-C6-O7 -7°; O5-C6-C8-C9 -178°,0.00
2,C1-O2-C3-C4 -166°; O2-C3-C4-O5 -73°; C3-C4-O5-C6 174°; C4-O5-C6-O7 1°; O5-C6-C8-C9 -176°,5.02
3,C1-O2-C3-C4 -109°; O2-C3-C4-O5 173°; C3-C4-O5-C6 -82°; C4-O5-C6-O7 0°; O5-C6-C8-C9 179°,9.05
4,C1-O2-C3-C4 -113°; O2-C3-C4-O5 175°; C3-C4-O5-C6 171°; C4-O5-C6-O7 3°; O5-C6-C8-C9 180°,10.69